**Calculated heats of reaction (gas phase, 298.15 K, machine-learned potential, ±3 kJ/mol)**

| reaction | heat of reaction (kJ/mol) |
| --- | --- |
| CC(=O)Nc1cc([N+](=O)[O-])c(C(C)=O)nn1 + water (O) → CC(=O)Nc1ccc(C(C)=O)nn1 + nitric acid (O[N+](=O)[O-]) | 80 |
| CC(=O)Nc1ccc(C(C)O)nn1 → CC(=O)Nc1ccc(C(C)=O)nn1 + hydrogen ([H][H]) | 57 |
| COC(C)(O)c1ccc(NC(C)=O)nn1 → CC(=O)Nc1ccc(C(C)=O)nn1 + methanol (CO) | 37 |
| CC(=O)Nc1ccc(C(C)(O)O)nn1 → CC(=O)Nc1ccc(C(C)=O)nn1 + water (O) | 18 |
| CC(=O)Nc1ccc(C(=O)O)nn1 + ammonia (N) → CC(=O)Nc1ccc(C(N)=O)nn1 + water (O) | -17 |
| acetic acid (CC(=O)O) + NC(=O)c1ccc(N)nn1 → CC(=O)Nc1ccc(C(N)=O)nn1 + water (O) | -3 |
| CC(=O)Nc1cc([N+](=O)[O-])c(C(N)=O)nn1 + water (O) → CC(=O)Nc1ccc(C(N)=O)nn1 + nitric acid (O[N+](=O)[O-]) | 77 |
| CC(=O)Nc1ccc(C)nn1 + formamide (NC=O) → CC(=O)Nc1ccc(C(N)=O)nn1 + methane (C) | -44 |